**Calculated conformers (gas phase, atoms numbered as in the SMILES, hydrogens last, machine-learned potential, ±0.004 eV)**

CC(=O)Nc1cccc([C@@H](C)[C@@H]2COC[C@H](C)C2)c1C=O:

conformer: shape | energy above the lowest (eV)
1: C1-C2-N4-C5 -178°; C2-N4-C5-C6 1°; C8-C9-C10-C11 -24°; C9-C10-C12-C13 -69°; C9-C19-C20-O21 178°; C10 on C12 equatorial; C17 on C16 equatorial; hydrogen bond N4-H···O21 1.78 Å | 0.000
2: C1-C2-N4-C5 -177°; C2-N4-C5-C6 0°; C8-C9-C10-C11 115°; C9-C10-C12-C13 170°; C9-C19-C20-O21 -180°; C10 on C12 equatorial; C17 on C16 equatorial; hydrogen bond N4-H···O21 1.77 Å | 0.012
3: C1-C2-N4-C5 -177°; C2-N4-C5-C6 -2°; C8-C9-C10-C11 113°; C9-C10-C12-C13 170°; C9-C19-C20-O21 -178°; C10 on C12 equatorial; C17 on C16 equatorial; hydrogen bond N4-H···O21 1.77 Å | 0.013
4: C1-C2-N4-C5 180°; C2-N4-C5-C6 -3°; C8-C9-C10-C11 -57°; C9-C10-C12-C13 179°; C9-C19-C20-O21 -177°; hydrogen bond N4-H···O21 1.77 Å | 0.200
5: C1-C2-N4-C5 179°; C2-N4-C5-C6 0°; C8-C9-C10-C11 -53°; C9-C10-C12-C13 -179°; C9-C19-C20-O21 -178°; hydrogen bond N4-H···O21 1.77 Å | 0.202

CC(=O)Nc1cccc([C@@H](C)[C@H]2COC[C@@H](C)C2)c1C=O:

1: C1-C2-N4-C5 -178°; C2-N4-C5-C6 -1°; C8-C9-C10-C11 114°; C9-C10-C12-C13 52°; C9-C19-C20-O21 -178°; C10 on C12 equatorial; C17 on C16 equatorial; hydrogen bond N4-H···O21 1.77 Å | 0.000
2: C1-C2-N4-C5 -177°; C2-N4-C5-C6 -3°; C8-C9-C10-C11 115°; C9-C10-C12-C13 52°; C9-C19-C20-O21 -179°; C10 on C12 equatorial; C17 on C16 equatorial; hydrogen bond N4-H···O21 1.77 Å | 0.001
3: C1-C2-N4-C5 -179°; C2-N4-C5-C6 -1°; C8-C9-C10-C11 114°; C9-C10-C12-C13 50°; C9-C19-C20-O21 -180°; C10 on C12 equatorial; C17 on C16 equatorial; hydrogen bond N4-H···O21 1.78 Å | 0.002
4: C1-C2-N4-C5 177°; C2-N4-C5-C6 0°; C8-C9-C10-C11 126°; C9-C10-C12-C13 -69°; C9-C19-C20-O21 -180°; C10 on C12 equatorial; C17 on C16 equatorial; hydrogen bond N4-H···O21 1.77 Å | 0.129
5: C1-C2-N4-C5 178°; C2-N4-C5-C6 1°; C8-C9-C10-C11 -25°; C9-C10-C12-C13 178°; C9-C19-C20-O21 178°; hydrogen bond N4-H···O21 1.78 Å | 0.173

CC(=O)Nc1cccc([C@@H](C)[C@H]2COC[C@H](C)C2)c1C=O:

1: C1-C2-N4-C5 -179°; C2-N4-C5-C6 -3°; C8-C9-C10-C11 -54°; C9-C10-C12-C13 64°; C9-C19-C20-O21 -172°; C10 on C12 axial; C17 on C16 equatorial; hydrogen bond N4-H···O21 1.78 Å | 0.000
2: C1-C2-N4-C5 177°; C2-N4-C5-C6 2°; C8-C9-C10-C11 -23°; C9-C10-C12-C13 160°; C9-C19-C20-O21 177°; hydrogen bond N4-H···O21 1.78 Å | 0.270
3: C1-C2-N4-C5 176°; C2-N4-C5-C6 5°; C8-C9-C10-C11 -73°; C9-C10-C12-C13 51°; C9-C19-C20-O21 174°; hydrogen bond N4-H···O21 1.78 Å | 0.279
4: C1-C2-N4-C5 -178°; C2-N4-C5-C6 2°; C8-C9-C10-C11 -75°; C9-C10-C12-C13 51°; C9-C19-C20-O21 175°; hydrogen bond N4-H···O21 1.78 Å | 0.280
5: C1-C2-N4-C5 -178°; C2-N4-C5-C6 3°; C8-C9-C10-C11 -79°; C9-C10-C12-C13 57°; C9-C19-C20-O21 175°; hydrogen bond N4-H···O21 1.78 Å | 0.306

CC(=O)Nc1cccc([C@@H](C)c2cc3ccccc3cn2)c1:

1: C1-C2-N4-C5 179°; C2-N4-C5-C6 0°; C8-C9-C10-C11 121°; C9-C10-C12-C13 103° | 0.000
2: C1-C2-N4-C5 -178°; C2-N4-C5-C6 1°; C8-C9-C10-C11 119°; C9-C10-C12-C13 105° | 0.000
3: C1-C2-N4-C5 177°; C2-N4-C5-C6 3°; C8-C9-C10-C11 119°; C9-C10-C12-C13 108° | 0.001
4: C1-C2-N4-C5 177°; C2-N4-C5-C6 -177°; C8-C9-C10-C11 -60°; C9-C10-C12-C13 104° | 0.013
5: C1-C2-N4-C5 -179°; C2-N4-C5-C6 -179°; C8-C9-C10-C11 -38°; C9-C10-C12-C13 -8° | 0.036

CC(=O)Nc1cccc(C(N)=O)c1C(=O)N[C@@H]1CC[C@H]1C(=O)O:

1: C1-C2-N4-C5 180°; C2-N4-C5-C6 20°; C8-C9-C10-N11 60°; C9-C10-N11-H31 -178°; C9-C13-C14-O15 139°; hydrogen bond N4-H···O15 1.83 Å; hydrogen bond N16-H···O12 1.87 Å | 0.000
2: C1-C2-N4-C5 180°; C2-N4-C5-C6 -15°; C8-C9-C10-N11 -62°; C9-C10-N11-H31 178°; C9-C13-C14-O15 -139°; hydrogen bond N4-H···O15 1.83 Å; hydrogen bond N16-H···O12 1.86 Å | 0.006
3: C1-C2-N4-C5 178°; C2-N4-C5-C6 16°; C8-C9-C10-N11 61°; C9-C10-N11-H31 -179°; C9-C13-C14-O15 137°; hydrogen bond N4-H···O15 1.84 Å; hydrogen bond N16-H···O12 1.86 Å | 0.051
4: C1-C2-N4-C5 176°; C2-N4-C5-C6 -13°; C8-C9-C10-N11 -62°; C9-C10-N11-H31 -5°; C9-C13-C14-O15 -138°; hydrogen bond N4-H···O15 1.84 Å; hydrogen bond N16-H···O12 1.88 Å | 0.093
5: C1-C2-N4-C5 -177°; C2-N4-C5-C6 -19°; C8-C9-C10-N11 50°; C9-C10-N11-H31 -7°; C9-C13-C14-O15 -136°; hydrogen bond N4-H···O15 1.92 Å | 0.112

CC(=O)Nc1cccc(/C(S)=N/O/C=N/OC(=O)O)c1:

1: C1-C2-N4-C5 180°; C2-N4-C5-C6 0°; C8-C9-C10-S11 30°; C9-C10-S11-H28 -175°; C10-N12-O13-C14 -179°; hydrogen bond O19-H···N15 1.86 Å | 0.000
2: C1-C2-N4-C5 -177°; C2-N4-C5-C6 177°; C8-C9-C10-S11 31°; C9-C10-S11-H28 -176°; C10-N12-O13-C14 -180°; hydrogen bond O19-H···N15 1.86 Å | 0.008
3: C1-C2-N4-C5 177°; C2-N4-C5-C6 2°; C8-C9-C10-S11 -31°; C9-C10-S11-H28 175°; C10-N12-O13-C14 175°; hydrogen bond O19-H···N15 1.84 Å | 0.019
4: C1-C2-N4-C5 -178°; C2-N4-C5-C6 -179°; C8-C9-C10-S11 150°; C9-C10-S11-H28 176°; C10-N12-O13-C14 174°; hydrogen bond O19-H···N15 1.84 Å | 0.028
5: C1-C2-N4-C5 -177°; C2-N4-C5-C6 172°; C8-C9-C10-S11 26°; C9-C10-S11-H28 -175°; C10-N12-O13-C14 165°; hydrogen bond O19-H···N15 1.90 Å | 0.030